## Conformers (computed, gas phase, atoms numbered as in the SMILES, hydrogens last, ±0.004 eV)

### Cc1ncnnc1[C@@H](/C=N/O)Oc1ccccn1

| conformer | shape | ΔE (eV) |
| --- | --- | --- |
| 1 | N6-C7-C8-C9 -68°; C7-C8-C9-N10 -113°; C9-N10-O11-H25 179°; C7-C8-O12-C13 67°; C8-O12-C13-C14 -177° | 0.000 |
| 2 | N6-C7-C8-C9 99°; C7-C8-C9-N10 1°; C9-N10-O11-H25 178°; C7-C8-O12-C13 70°; C8-O12-C13-C14 -178° | 0.054 |
| 3 | N6-C7-C8-C9 114°; C7-C8-C9-N10 -8°; C9-N10-O11-H25 178°; C7-C8-O12-C13 154°; C8-O12-C13-C14 -174° | 0.058 |
| 4 | N6-C7-C8-C9 101°; C7-C8-C9-N10 109°; C9-N10-O11-H25 -178°; C7-C8-O12-C13 164°; C8-O12-C13-C14 176° | 0.091 |
| 5 | N6-C7-C8-C9 96°; C7-C8-C9-N10 -118°; C9-N10-O11-H25 -180°; C7-C8-O12-C13 68°; C8-O12-C13-C14 179° | 0.108 |

### Cc1ncnnc1NCc1c(N)nsc1S(=O)(=O)[C@H]1C[C@@H](C)C1

| conformer | shape | ΔE (eV) |
| --- | --- | --- |
| 1 | N6-C7-N8-C9 -13°; C7-N8-C9-C10 -73°; N8-C9-C10-C11 106°; C10-C11-N12-H31 -171°; S14-C15-S16-O17 -20°; hydrogen bond N8-H···O18 2.10 Å; hydrogen bond N12-H···N6 2.09 Å | 0.000 |
| 2 | N6-C7-N8-C9 -14°; C7-N8-C9-C10 -71°; N8-C9-C10-C11 106°; C10-C11-N12-H31 -43°; S14-C15-S16-O17 -153°; hydrogen bond N8-H···O17 2.09 Å; hydrogen bond N12-H···N6 2.09 Å | 0.000 |
| 3 | N6-C7-N8-C9 13°; C7-N8-C9-C10 72°; N8-C9-C10-C11 -107°; C10-C11-N12-H31 171°; S14-C15-S16-O17 31°; hydrogen bond N8-H···O18 2.12 Å; hydrogen bond N12-H···N6 2.09 Å | 0.023 |
| 4 | N6-C7-N8-C9 13°; C7-N8-C9-C10 72°; N8-C9-C10-C11 -105°; C10-C11-N12-H31 43°; S14-C15-S16-O17 25°; hydrogen bond N8-H···O18 2.09 Å; hydrogen bond N12-H···N6 2.08 Å | 0.027 |